Bond dissociation enthalpies (computed, gas phase, 298.15 K, machine-learned potential, ±0.5 kcal/mol)

**O=[N+]([O-])CCl**

bond	radicals formed	bond dissociation enthalpy (kcal/mol)
C-N	O=[N+][O-] + [CH2]Cl	52.2
C-Cl	[CH2][N+](=O)[O-] + chlorine atom ([Cl])	77.2
C-H	O=[N+]([O-])[CH]Cl + hydrogen atom ([H])	93.6

**O=[N+]([O-])COc1ccccc1**

bond	radicals formed	bond dissociation enthalpy (kcal/mol)
C-N	O=[N+][O-] + [CH2]Oc1ccccc1	57.6
C-O	[CH2][N+](=O)[O-] + phenoxy radical ([O]c1ccccc1)	65.6
C-H	O=[N+]([O-])[CH]Oc1ccccc1 + hydrogen atom ([H])	95.3
C-O	[O]C[N+](=O)[O-] + phenyl radical ([c]1ccccc1)	101.2
C-H	O=[N+]([O-])COc1[c]cccc1 + hydrogen atom ([H])	112.6
C-H	O=[N+]([O-])COc1c[c]ccc1 + hydrogen atom ([H])	113.0
C-H	O=[N+]([O-])COc1cc[c]cc1 + hydrogen atom ([H])	113.9